## Conformers, calculated (gas phase, atoms numbered as in the SMILES, hydrogens last, machine-learned potential, ±0.004 eV)

### C=C[C@@H]1CC[C@H](SC)C1=O

conformer,shape,energy above the lowest (eV)
1,C1-C2-C3-C4 -12°; C5-C6-S7-C8 -179°,0.000
2,C1-C2-C3-C4 -128°; C5-C6-S7-C8 -179°,0.001
3,C1-C2-C3-C4 113°; C5-C6-S7-C8 180°,0.057
4,C1-C2-C3-C4 -4°; C5-C6-S7-C8 168°,0.104
5,C1-C2-C3-C4 -2°; C5-C6-S7-C8 -73°,0.104

### C=C[C@@H]1CC[C@@H](c2ccc(Cl)cc2)C1=O

conformer,shape,energy above the lowest (eV)
1,C1-C2-C3-C4 -13°; C5-C6-C7-C8 -2°,0.000
2,C1-C2-C3-C4 -124°; C5-C6-C7-C8 -2°,0.028
3,C1-C2-C3-C4 -2°; C5-C6-C7-C8 -173°,0.050
4,C1-C2-C3-C4 127°; C5-C6-C7-C8 1°,0.066
5,C1-C2-C3-C4 -136°; C5-C6-C7-C8 6°,0.084

### C=C[C@@H]1CC[C@H](c2ccc(Cl)cc2)C1=O

conformer,shape,energy above the lowest (eV)
1,C1-C2-C3-C4 -2°; C5-C6-C7-C8 115°,0.000
2,C1-C2-C3-C4 -12°; C5-C6-C7-C8 -7°,0.011
3,C1-C2-C3-C4 123°; C5-C6-C7-C8 179°,0.028
4,C1-C2-C3-C4 -122°; C5-C6-C7-C8 -6°,0.029
5,C1-C2-C3-C4 -136°; C5-C6-C7-C8 -178°,0.053

### C=C[C@@H]1CC[C@H](c2ccc(F)cc2)C1=O

conformer,shape,energy above the lowest (eV)
1,C1-C2-C3-C4 -3°; C5-C6-C7-C8 114°,0.000
2,C1-C2-C3-C4 -12°; C5-C6-C7-C8 175°,0.011
3,C1-C2-C3-C4 -10°; C5-C6-C7-C8 81°,0.018
4,C1-C2-C3-C4 -120°; C5-C6-C7-C8 175°,0.030
5,C1-C2-C3-C4 -137°; C5-C6-C7-C8 3°,0.053

### C=C[C@@H]1CC[C@@H](c2ccccc2)C1=O

conformer,shape,energy above the lowest (eV)
1,C1-C2-C3-C4 -13°; C5-C6-C7-C8 1°,0.000
2,C1-C2-C3-C4 -125°; C5-C6-C7-C8 66°,0.024
3,C1-C2-C3-C4 -125°; C5-C6-C7-C8 180°,0.028
4,C1-C2-C3-C4 126°; C5-C6-C7-C8 3°,0.067
5,C1-C2-C3-C4 -4°; C5-C6-C7-C8 107°,0.071

### C=C[C@@H]1CC[C@H](c2ccccc2)C1=O

conformer,shape,energy above the lowest (eV)
1,C1-C2-C3-C4 -3°; C5-C6-C7-C8 115°,0.000
2,C1-C2-C3-C4 -12°; C5-C6-C7-C8 175°,0.011
3,C1-C2-C3-C4 136°; C5-C6-C7-C8 119°,0.017
4,C1-C2-C3-C4 -121°; C5-C6-C7-C8 -5°,0.028
5,C1-C2-C3-C4 -129°; C5-C6-C7-C8 67°,0.051